Conformers, computed (isolated molecules, atoms numbered as in the SMILES, hydrogens last, from a machine-learned potential, ±0.1 kcal/mol):

C[C@@H](NO)c1ncc(/C=N\O)o1

conformer: shape, ΔE (kcal/mol)
1: C1-C2-N3-O4 179°; C2-N3-O4-H18 125°; C1-C2-C5-N6 -72°; C7-C8-C9-N10 1°; C9-N10-O11-H21 180°, 0.00
2: C1-C2-N3-O4 -179°; C2-N3-O4-H18 -65°; C1-C2-C5-N6 -119°; C7-C8-C9-N10 0°; C9-N10-O11-H21 -180°; hydrogen bond O4-H···N6 2.09 Å, 0.09
3: C1-C2-N3-O4 71°; C2-N3-O4-H18 -124°; C1-C2-C5-N6 172°; C7-C8-C9-N10 0°; C9-N10-O11-H21 180°, 0.58
4: C1-C2-N3-O4 -80°; C2-N3-O4-H18 126°; C1-C2-C5-N6 -154°; C7-C8-C9-N10 -2°; C9-N10-O11-H21 -180°, 0.60
5: C1-C2-N3-O4 -75°; C2-N3-O4-H18 123°; C1-C2-C5-N6 0°; C7-C8-C9-N10 -1°; C9-N10-O11-H21 -180°, 1.06

C[C@@H](NO)c1nnnn1CN

1: C1-C2-N3-O4 57°; C2-N3-O4-H17 108°; C1-C2-C5-N6 24°; N8-N9-C10-N11 -91°; N9-C10-N11-H20 -168°; hydrogen bond O4-H···N11 1.94 Å, 0.00
2: C1-C2-N3-O4 178°; C2-N3-O4-H17 131°; C1-C2-C5-N6 -36°; N8-N9-C10-N11 75°; N9-C10-N11-H20 -60°, 1.68
3: C1-C2-N3-O4 -160°; C2-N3-O4-H17 -116°; C1-C2-C5-N6 109°; N8-N9-C10-N11 97°; N9-C10-N11-H20 65°, 2.35
4: C1-C2-N3-O4 -153°; C2-N3-O4-H17 -102°; C1-C2-C5-N6 -11°; N8-N9-C10-N11 -86°; N9-C10-N11-H20 62°; hydrogen bond O4-H···N11 2.00 Å, 2.40
5: C1-C2-N3-O4 168°; C2-N3-O4-H17 121°; C1-C2-C5-N6 101°; N8-N9-C10-N11 85°; N9-C10-N11-H20 -67°; hydrogen bond N11-H···O4 2.17 Å, 2.85

C[C@@H](NO)n1c(Cl)nc(C(=O)c2cnn[nH]2)c1C(=O)OC1CC1

1: C1-C2-N3-O4 180°; C2-N3-O4-H29 125°; C1-C2-N5-C6 127°; N8-C9-C10-O11 164°; C9-C10-C12-C13 -175°; hydrogen bond N3-H···O19 2.06 Å; hydrogen bond N16-H···N8 2.10 Å, 0.00
2: C1-C2-N3-O4 74°; C2-N3-O4-H29 -125°; C1-C2-N5-C6 -37°; N8-C9-C10-O11 -165°; C9-C10-C12-C13 175°; hydrogen bond N3-H···O19 2.25 Å; hydrogen bond N16-H···N8 2.10 Å, 3.01
3: C1-C2-N3-O4 -59°; C2-N3-O4-H29 -125°; C1-C2-N5-C6 128°; N8-C9-C10-O11 165°; C9-C10-C12-C13 -175°; hydrogen bond N3-H···O19 2.13 Å; hydrogen bond N16-H···N8 2.10 Å, 3.17
4: C1-C2-N3-O4 177°; C2-N3-O4-H29 124°; C1-C2-N5-C6 117°; N8-C9-C10-O11 -62°; C9-C10-C12-C13 -3°; hydrogen bond N3-H···O19 2.01 Å, 4.16
5: C1-C2-N3-O4 -60°; C2-N3-O4-H29 -125°; C1-C2-N5-C6 125°; N8-C9-C10-O11 158°; C9-C10-C12-C13 0°; hydrogen bond N3-H···O19 2.10 Å, 4.23

C[C@@H]([C@@H](O)S(=O)(=O)N[C@@H](C)[C@H](F)C(N)=O)[C@H]1CCC[C@H](NO)CO1

1: C1-C2-C3-O4 159°; C2-C3-O4-H30 20°; C2-C3-S5-O6 74°; C3-S5-N8-C9 91°; S5-N8-C9-C10 106°; hydrogen bond O4-H···O24 1.83 Å, 0.00
2: C1-C2-C3-O4 54°; C2-C3-O4-H30 63°; C2-C3-S5-O6 -81°; C3-S5-N8-C9 81°; S5-N8-C9-C10 130°, 1.95
3: C1-C2-C3-O4 155°; C2-C3-O4-H30 179°; C2-C3-S5-O6 -171°; C3-S5-N8-C9 -76°; S5-N8-C9-C10 112°; hydrogen bond O4-H···O6 2.27 Å, 3.26
4: C1-C2-C3-O4 -177°; C2-C3-O4-H30 170°; C2-C3-S5-O6 -159°; C3-S5-N8-C9 -89°; S5-N8-C9-C10 155°; hydrogen bond O4-H···O6 2.12 Å, 5.32
5: C1-C2-C3-O4 -178°; C2-C3-O4-H30 167°; C2-C3-S5-O6 80°; C3-S5-N8-C9 -95°; S5-N8-C9-C10 158°, 5.65

C[C@@H]([C@@H]1CCC[C@@H](NO)CO1)[C@@H](O)S(=O)(=O)N[C@H](C)[C@H](F)C(N)=O

1: C1-C2-C3-C4 68°; C6-C7-N8-O9 -60°; C7-N8-O9-H38 -124°; C1-C2-C12-O13 54°; C2-C12-O13-H42 51°; hydrogen bond N17-H···O24 2.09 Å, 0.00
2: C1-C2-C3-C4 -55°; C6-C7-N8-O9 -78°; C7-N8-O9-H38 126°; C1-C2-C12-O13 -47°; C2-C12-O13-H42 -176°; hydrogen bond N17-H···O24 2.07 Å, 0.02
3: C1-C2-C3-C4 -159°; C6-C7-N8-O9 50°; C7-N8-O9-H38 130°; C1-C2-C12-O13 -26°; C2-C12-O13-H42 175°; hydrogen bond N17-H···O24 2.16 Å, 2.47
4: C1-C2-C3-C4 -179°; C6-C7-N8-O9 -175°; C7-N8-O9-H38 125°; C1-C2-C12-O13 160°; C2-C12-O13-H42 -171°, 4.17
5: C1-C2-C3-C4 67°; C6-C7-N8-O9 70°; C7-N8-O9-H38 -124°; C1-C2-C12-O13 -41°; C2-C12-O13-H42 62°, 4.38

C[C@@H]([C@@H]1CCC[C@H](NO)CO1)[C@@H](O)S(=O)(=O)N[C@@H](C)[C@H](F)C(N)=O

1: C1-C2-C3-C4 -161°; C6-C7-N8-O9 177°; C7-N8-O9-H38 -125°; C1-C2-C12-O13 -13°; C2-C12-O13-H42 177°, 0.00
2: C1-C2-C3-C4 -58°; C6-C7-N8-O9 178°; C7-N8-O9-H38 -124°; C1-C2-C12-O13 -44°; C2-C12-O13-H42 -157°, 1.75
3: C1-C2-C3-C4 -46°; C6-C7-N8-O9 -58°; C7-N8-O9-H38 -127°; C1-C2-C12-O13 -38°; C2-C12-O13-H42 173°, 3.50
4: C1-C2-C3-C4 -64°; C6-C7-N8-O9 -173°; C7-N8-O9-H38 -124°; C1-C2-C12-O13 168°; C2-C12-O13-H42 36°; hydrogen bond O13-H···O11 1.77 Å, 5.16